Bond lengths and angles (computed, isolated molecules, atoms numbered as in the SMILES, hydrogens last)

CN(C)COC(=O)/C=C\C(F)F:

bond	length (Å)
C1-N2	1.453
N2-C3	1.452
N2-C4	1.409
C4-O5	1.475
O5-C6	1.339
C6=O7	1.208
C6-C8	1.486
C8=C9	1.334
C9-C10	1.493
C10-F11	1.363
C10-F12	1.362
C1-H13	1.087
C1-H14	1.098
C1-H15	1.088
C3-H16	1.088
C3-H17	1.096
C3-H18	1.089
C4-H19	1.085
C4-H20	1.086
C8-H21	1.080
C9-H22	1.083
C10-H23	1.082

angle	value (degrees)
C1-N2-C3	112.0
C1-N2-C4	114.3
C3-N2-C4	113.9
N2-C4-O5	113.4
C4-O5-C6	117.0
O5-C6-O7	124.6
O5-C6-C8	109.4
O7-C6-C8	126.0
C6-C8-C9	125.4
C8-C9-C10	127.1
C9-C10-F11	108.3
C9-C10-F12	108.2
F11-C10-F12	106.6

CN(C)COC(=O)/C=C/CC(=O)O:

bond	length (Å)
C1-N2	1.452
N2-C3	1.454
N2-C4	1.412
C4-O5	1.468
O5-C6	1.344
C6=O7	1.207
C6-C8	1.481
C8=C9	1.332
C9-C10	1.491
C10-C11	1.507
C11=O12	1.201
C11-O13	1.349
C1-H14	1.089
C1-H15	1.089
C1-H16	1.096
C3-H17	1.089
C3-H18	1.097
C3-H19	1.087
C4-H20	1.085
C4-H21	1.086
C8-H22	1.081
C9-H23	1.083
C10-H24	1.089
C10-H25	1.093
O13-H26	0.966

angle	value (degrees)
C1-N2-C3	111.9
C1-N2-C4	113.6
C3-N2-C4	114.2
N2-C4-O5	113.7
C4-O5-C6	116.7
O5-C6-O7	124.7
O5-C6-C8	110.3
O7-C6-C8	125.0
C6-C8-C9	120.5
C8-C9-C10	123.4
C9-C10-C11	112.6
C10-C11-O12	126.0
C10-C11-O13	111.0
O12-C11-O13	123.0

CN(C)COC(=O)/C=C/N:

bond	length (Å)
C1-N2	1.454
N2-C3	1.452
N2-C4	1.418
C4-O5	1.459
O5-C6	1.352
C6=O7	1.212
C6-C8	1.460
C8=C9	1.345
C9-N10	1.364
C1-H11	1.098
C1-H12	1.089
C1-H13	1.087
C3-H14	1.089
C3-H15	1.089
C3-H16	1.097
C4-H17	1.085
C4-H18	1.086
C8-H19	1.080
C9-H20	1.082
N10-H21	1.004
N10-H22	1.001

angle	value (degrees)
C1-N2-C3	111.6
C1-N2-C4	113.7
C3-N2-C4	113.3
N2-C4-O5	113.5
C4-O5-C6	116.7
O5-C6-O7	123.7
O5-C6-C8	110.7
O7-C6-C8	125.6
C6-C8-C9	118.6
C8-C9-N10	126.2

CN(C)COC(=O)/C=C\N:

bond	length (Å)
C1-N2	1.453
N2-C3	1.453
N2-C4	1.417
C4-O5	1.459
O5-C6	1.349
C6=O7	1.223
C6-C8	1.446
C8=C9	1.358
C9-N10	1.346
C1-H11	1.087
C1-H12	1.098
C1-H13	1.089
C3-H14	1.089
C3-H15	1.089
C3-H16	1.096
C4-H17	1.086
C4-H18	1.085
C8-H19	1.076
C9-H20	1.082
N10-H21	0.999
N10-H22	1.008

angle	value (degrees)
C1-N2-C3	111.6
C1-N2-C4	113.6
C3-N2-C4	113.3
N2-C4-O5	113.5
C4-O5-C6	117.1
O5-C6-O7	123.0
O5-C6-C8	112.1
O7-C6-C8	124.9
C6-C8-C9	121.1
C8-C9-N10	125.8

CN(C)COC(=O)/C=C/P(C)C:

bond	length (Å)
C1-N2	1.452
N2-C3	1.453
N2-C4	1.410
C4-O5	1.466
O5-C6	1.341
C6=O7	1.209
C6-C8	1.480
C8=C9	1.338
C9-P10	1.802
P10-C11	1.833
P10-C12	1.838
C1-H13	1.096
C1-H14	1.089
C1-H15	1.088
C3-H16	1.096
C3-H17	1.089
C3-H18	1.088
C4-H19	1.088
C4-H20	1.087
C8-H21	1.081
C9-H22	1.087
C11-H23	1.089
C11-H24	1.090
C11-H25	1.089
C12-H26	1.090
C12-H27	1.089
C12-H28	1.089

angle	value (degrees)
C1-N2-C3	112.1
C1-N2-C4	113.7
C3-N2-C4	113.5
N2-C4-O5	110.4
C4-O5-C6	114.7
O5-C6-O7	123.6
O5-C6-C8	111.0
O7-C6-C8	125.4
C6-C8-C9	120.3
C8-C9-P10	126.8
C9-P10-C11	101.3
C9-P10-C12	98.6
C11-P10-C12	100.2

CN(C)COC(=O)/C=C\P(C)C:

bond	length (Å)
C1-N2	1.453
N2-C3	1.453
N2-C4	1.409
C4-O5	1.467
O5-C6	1.339
C6=O7	1.212
C6-C8	1.473
C8=C9	1.342
C9-P10	1.820
P10-C11	1.842
P10-C12	1.838
C1-H13	1.096
C1-H14	1.088
C1-H15	1.089
C3-H16	1.089
C3-H17	1.096
C3-H18	1.089
C4-H19	1.087
C4-H20	1.087
C8-H21	1.081
C9-H22	1.087
C11-H23	1.091
C11-H24	1.090
C11-H25	1.089
C12-H26	1.090
C12-H27	1.086
C12-H28	1.090

angle	value (degrees)
C1-N2-C3	112.1
C1-N2-C4	113.6
C3-N2-C4	113.6
N2-C4-O5	110.3
C4-O5-C6	114.7
O5-C6-O7	123.5
O5-C6-C8	111.6
O7-C6-C8	124.9
C6-C8-C9	122.6
C8-C9-P10	128.2
C9-P10-C11	97.2
C9-P10-C12	101.9
C11-P10-C12	98.5